Electron affinities of radicals, calculated (isolated molecules, 298.15 K, from a machine-learned potential, ±1.9 kJ/mol)

| radical | anion | electron affinity (kJ/mol) |
| --- | --- | --- |
| COCCCCC[NH] | COCCCCC[NH-] | 75.3 |
| CN(C=CN)CC[NH] | CN(C=CN)CC[NH-] | 75.6 |
| CN(C=C[NH])CCN | CN(C=C[NH-])CCN | 101.5 |
| C=CN1CC([NH])CC1=O | C=CN1CC([NH-])CC1=O | 145.2 |
| CO[CH]C(=O)OCS | CO[CH-]C(=O)OCS | 159.8 |
| C=CN1CC(N)[CH]C1=O | C=CN1CC(N)[CH-]C1=O | 193.7 |
| CCCC(=O)[CH]Cl | CCCC(=O)[CH-]Cl | 198.9 |
| CC[CH]C(=O)CCl | CC[CH-]C(=O)CCl | 201.3 |
| COc1coc([O])n1 | COc1coc([O-])n1 | 212.8 |
| COCC(=O)OC[S] | COCC(=O)OC[S-] | 241.9 |